Heats of reaction (calculated, gas phase, 298.15 K, machine-learned potential, ±0.03 eV):

reaction: ΔH (eV)
- OCc1cccs1 + Cl ⇌ ClCc1cccs1 + O: -0.223
- ClC(Cl)c1cccs1 + Cl ⇌ ClCc1cccs1 + ClCl: 1.097
- ClCc1ccc(Cl)s1 + Cl ⇌ ClCc1cccs1 + ClCl: 1.091
- O=[N+]([O-])c1csc(CCl)c1 + O ⇌ ClCc1cccs1 + O[N+](=O)[O-]: 1.229
- O=C1CCCC1CCCBr ⇌ C=CCC1CCCC1=O + Br: 0.725
- C=CCC1CCCC1(O)C#N ⇌ C=CCC1CCCC1=O + C#N: 0.481
- C=CCC1CCCC1O ⇌ C=CCC1CCCC1=O + [H][H]: 0.515
- O=C1CCCC1CCCCl ⇌ C=CCC1CCCC1=O + Cl: 0.631
- COC(C)(O)n1cccn1 ⇌ CC(=O)n1cccn1 + CO: 0.210
- CN=C(C)n1cccn1 + O ⇌ CC(=O)n1cccn1 + CN: -0.362
- O=C(CCl)n1cccn1 + Cl ⇌ CC(=O)n1cccn1 + ClCl: 0.986
- CC(=O)n1ccc(Cl)n1 + Cl ⇌ CC(=O)n1cccn1 + ClCl: 1.193
- FCC1C=CC(Br)C(Br)C=C1 ⇌ FCC1C=CC=CC=C1 + BrBr: 0.691
- CC1C=CC=CC=C1 + CF ⇌ FCC1C=CC=CC=C1 + C: -0.238
- FC(Cl)C1C=CC=CC=C1 + Cl ⇌ FCC1C=CC=CC=C1 + ClCl: 1.343
- FCC1(Cl)C=CC=CC=C1 + Cl ⇌ FCC1C=CC=CC=C1 + ClCl: 1.282